# Effects of one substituent, calculated (isolated molecules, 298.15 K, machine-learned potential, ±0.02 eV)

## Bond dissociation enthalpy

substituent     molecule                 product                          bond dissociation enthalpy (eV)
cyclopropyl     COCNC(=O)CC1CC1          COC[N]C(=O)CC1CC1 + [H]          4.695
vinyl           C=CCC(=O)NCOC            C=CCC(=O)[N]COC + [H]            4.758
aminomethyl     COCNC(=O)CCN             COC[N]C(=O)CCN + [H]             4.761
4-methylphenyl  COCNC(=O)Cc1ccc(C)cc1    COC[N]C(=O)Cc1ccc(C)cc1 + [H]    4.727
nitrosooxy      COCNC(=O)CON=O           COC[N]C(=O)CON=O + [H]           4.829
nitroamino      COCNC(=O)CN[N+](=O)[O-]  COC[N]C(=O)CN[N+](=O)[O-] + [H]  4.809
acetyl          COCNC(=O)CC(C)=O         COC[N]C(=O)CC(C)=O + [H]         4.809
methylsulfonyl  COCNC(=O)CS(C)(=O)=O     COC[N]C(=O)CS(C)(=O)=O + [H]     4.877
ethynyl         C#CCC(=O)NCOC            C#CCC(=O)[N]COC + [H]            4.810
mercapto        COCNC(=O)CS              COC[N]C(=O)CS + [H]              4.758
nitro           COCNC(=O)C[N+](=O)[O-]   COC[N]C(=O)C[N+](=O)[O-] + [H]   4.789
cyano           COCNC(=O)CC#N            COC[N]C(=O)CC#N + [H]            4.826

substituent  molecule                    product                             bond dissociation enthalpy (eV)
amino        COc1cc2ccc(N)cc2o1          COc1[c]c2ccc(N)cc2o1 + [H]          5.240
methyl       COc1cc2ccc(C)cc2o1          COc1[c]c2ccc(C)cc2o1 + [H]          5.243
chloro       COc1cc2ccc(Cl)cc2o1         COc1[c]c2ccc(Cl)cc2o1 + [H]         5.254
cyclopropyl  COc1cc2ccc(C3CC3)cc2o1      COc1[c]c2ccc(C3CC3)cc2o1 + [H]      5.243
carbamoyl    COc1cc2ccc(C(N)=O)cc2o1     COc1[c]c2ccc(C(N)=O)cc2o1 + [H]     5.252
tert-butyl   COc1cc2ccc(C(C)(C)C)cc2o1   COc1[c]c2ccc(C(C)(C)C)cc2o1 + [H]   5.242
H            COc1cc2ccccc2o1             COc1[c]c2ccccc2o1 + [H]             5.245
methylthio   COc1cc2ccc(SC)cc2o1         COc1[c]c2ccc(SC)cc2o1 + [H]         5.250
mercapto     COc1cc2ccc(S)cc2o1          COc1[c]c2ccc(S)cc2o1 + [H]          5.251
aminomethyl  COc1cc2ccc(CN)cc2o1         COc1[c]c2ccc(CN)cc2o1 + [H]         5.246
cyano        COc1cc2ccc(C#N)cc2o1        COc1[c]c2ccc(C#N)cc2o1 + [H]        5.264
phenyl       COc1cc2ccc(-c3ccccc3)cc2o1  COc1[c]c2ccc(-c3ccccc3)cc2o1 + [H]  5.246

## Proton affinity

substituent     molecule                        product                             proton affinity (eV)
2-hydroxyethyl  C=CCCC(=O)OC(=O)CCCO            C=CCCC(=O)OC(=[OH+])CCCO            9.068
phenyl          C=CCCC(=O)OC(=O)Cc1ccccc1       C=CCCC(=O)OC(=[OH+])Cc1ccccc1       8.929
difluoromethyl  C=CCCC(=O)OC(=O)CC(F)F          C=CCCC(=O)OC(=[OH+])CC(F)F          8.528
4-cyanophenyl   C=CCCC(=O)OC(=O)Cc1ccc(C#N)cc1  C=CCCC(=O)OC(=[OH+])Cc1ccc(C#N)cc1  8.604
4-chlorophenyl  C=CCCC(=O)OC(=O)Cc1ccc(Cl)cc1   C=CCCC(=O)OC(=[OH+])Cc1ccc(Cl)cc1   8.828
H               C=CCCC(=O)OC(C)=O               C=CCCC(=O)OC(C)=[OH+]               8.750